Computed geometry (isolated molecules, Å, at the energy minimum)

CC(C)[C@]12C[C@@H](N(C)C)N[C@@H]1CCCN2, C12H25N3

40
C12H25N3
H 3.457 0.600 0.312
C -0.068 -1.769 1.809
C 1.416 0.828 1.087
C -0.036 0.686 -1.014
H -2.449 -0.369 0.836
H 2.808 -2.723 0.092
C 2.719 1.378 0.506
H -3.564 -0.765 -2.488
H 0.270 -1.138 2.632
H -3.533 1.555 -2.979
C 0.708 -0.110 0.063
H -1.805 -0.880 -2.627
H -0.679 -1.651 -0.196
C -2.632 -0.666 -1.934
H -2.626 -1.421 -1.151
C -0.463 -0.935 0.612
H 1.474 -3.267 2.149
H -2.628 2.665 -1.943
H 2.781 -1.439 1.293
H -0.355 1.672 2.043
C -2.621 1.674 -2.396
N 1.626 -1.116 -0.486
C 0.583 2.000 1.604
H -1.587 1.945 -0.130
H 2.540 1.917 -0.428
H 1.684 0.226 1.957
C -1.466 0.904 -0.437
H 1.157 2.542 2.357
H 0.442 1.630 -1.271
H 3.167 2.082 1.207
C 2.162 -1.985 0.569
N -1.529 0.042 0.748
H -1.767 1.615 -3.087
H 0.360 2.707 0.803
H -0.913 -2.353 2.177
N -2.579 0.664 -1.355
H 0.593 -3.439 0.637
C 1.041 -2.711 1.317
H 2.391 -0.670 -0.975
H -0.080 0.074 -1.915

Rotational constants (GHz): 0.900, 0.473, 0.397

CC(C)[C@]12C[C@H](O)[C@H]1[C@@]1(CO)SCCC[C@@H]12, C13H22O2S

38
C13H22O2S
C 3.102 -0.146 -0.707
H 0.942 -1.398 -0.539
H 1.241 0.927 3.357
H -1.098 -2.273 -1.375
S 2.144 -0.950 1.877
H -0.089 1.900 1.100
H -0.917 1.817 -0.829
H -3.585 0.366 -0.529
C -2.913 1.213 -0.386
O 0.568 1.487 2.953
H -3.371 2.082 -0.858
H 1.648 0.280 -2.241
H 3.501 0.900 1.152
C -1.046 -2.047 0.875
H -1.364 -0.121 1.963
H -0.675 0.529 -2.948
H 1.691 1.501 -0.979
H -0.160 -2.685 0.921
H 1.666 1.867 1.242
C 0.746 1.370 1.556
C 0.727 -0.099 1.125
C 3.376 -0.125 0.803
C 1.746 0.427 -1.164
H -1.810 -2.821 2.482
H 3.162 -1.180 -1.054
H -2.563 -1.634 -0.587
H -2.294 -0.133 -2.721
C 0.700 -0.342 -0.388
H 4.310 -0.647 1.007
H 3.918 0.399 -1.187
C -1.474 -1.667 -0.552
C -1.651 0.720 -2.502
C -0.863 -0.264 -0.359
O -2.116 -2.622 1.595
H -2.080 1.596 -2.989
C -0.733 -0.566 1.197
H -2.842 1.405 0.684
C -1.544 0.935 -0.994

Rotational constants (GHz): 0.632, 0.407, 0.355